## Calculated electron affinities of radicals (gas phase, 298.15 K, from a machine-learned potential, ±2 kJ/mol)

| radical | anion | electron affinity (kJ/mol) |
| --- | --- | --- |
| [O]C(=O)c1ncccn1 | O=C([O-])c1ncccn1 | 350 |
| [O]C(=O)c1nccc(Cc2ccccc2)n1 | O=C([O-])c1nccc(Cc2ccccc2)n1 | 351 |
| [O]C(=O)c1nccc(Br)n1 | O=C([O-])c1nccc(Br)n1 | 360 |